## Vibrations (computed, gas phase, harmonic)

### C[Si](C)(C)C(=S)CCN, C6H15NSSi

Vibrational wavenumbers, cm⁻¹: 22, 60, 104, 127, 145, 154, 168, 171, 176, 197, 207, 220, 261, 288, 340, 408, 514, 570, 644, 682, 700, 709, 766, 774, 838, 855, 866, 869, 875, 891, 977, 1035, 1110, 1180, 1189, 1260, 1285, 1288, 1295, 1328, 1383, 1399, 1455, 1459, 1461, 1466, 1470, 1476, 1482, 1498, 1671, 3024, 3026, 3027, 3031, 3047, 3085, 3098, 3107, 3109, 3113, 3114, 3119, 3127, 3498, 3579
Zero-point energy: 5.509 eV
Entropy at 298.15 K (vibrations below 60 cm^-1 counted as 60): 482.5 J/(mol K)
Rotational constants (GHz): 1.386, 0.866, 0.703

### C[Si](C)(C)CC(=S)C1CC1, C8H16SSi

Vibrational wavenumbers, cm⁻¹: 19, 51, 73, 119, 140, 157, 167, 173, 188, 214, 219, 231, 247, 287, 375, 492, 570, 640, 675, 680, 686, 706, 709, 721, 778, 796, 819, 832, 866, 873, 873, 901, 924, 1002, 1062, 1091, 1107, 1125, 1130, 1176, 1215, 1230, 1289, 1291, 1298, 1331, 1407, 1452, 1454, 1456, 1457, 1460, 1468, 1471, 1476, 1495, 3026, 3027, 3029, 3031, 3105, 3106, 3111, 3112, 3114, 3115, 3122, 3142, 3146, 3172, 3238, 3251
Zero-point energy: 5.951 eV
Entropy at 298.15 K (vibrations below 60 cm^-1 counted as 60): 488.4 J/(mol K)
Rotational constants (GHz): 1.495, 0.619, 0.535

### C[Si](C)(C)CC(=S)[C@@H]1CO1, C7H14OSSi

Vibrational wavenumbers, cm⁻¹: 30, 69, 91, 106, 152, 160, 163, 173, 188, 211, 221, 231, 269, 312, 358, 453, 560, 641, 681, 687, 695, 708, 721, 757, 787, 816, 850, 869, 872, 875, 905, 966, 1076, 1098, 1116, 1155, 1168, 1243, 1268, 1289, 1290, 1291, 1298, 1410, 1449, 1455, 1459, 1462, 1468, 1471, 1478, 1525, 3027, 3027, 3028, 3052, 3106, 3110, 3112, 3113, 3113, 3116, 3123, 3126, 3174, 3213
Zero-point energy: 5.300 eV
Entropy at 298.15 K (vibrations below 60 cm^-1 counted as 60): 483.0 J/(mol K)
Rotational constants (GHz): 1.227, 0.759, 0.568